**Proton affinities, calculated (gas phase, 298.15 K, ±2 kJ/mol)**

COC(=O)CC(C)CCO:

ion formed: atom, proton affinity (kJ/mol)
- COC(=[OH+])CC(C)CCO: O, 897

CP(C)C=Cc1ccccc1:

- C[PH+](C)C=Cc1ccccc1: P, 971

CC(C)CCCC=O:

- CC(C)CCCC=[OH+]: O, 794

COC(Cc1ccc(C#N)cc1)N=O:

- COC(Cc1ccc(C#[NH+])cc1)N=O: N, 825
- C[OH+]C(Cc1ccc(C#N)cc1)N=O: O, 781

CC#CCC(=O)N(C)CF:

- CC#CCC(=[OH+])N(C)CF: O, 894

CSc1cc(Br)oc1[N+](=O)[O-]:

- C[SH+]c1cc(Br)oc1[N+](=O)[O-]: S, 797

CSc1cnncn1:

- CSc1cn[nH+]cn1: N, 917
- CSc1c[nH+]ncn1: N, 890
- CSc1cnnc[nH+]1: N, 851
- C[SH+]c1cnncn1: S, 755

CCc1ccc2cccc(C=O)c2c1:

- CCc1ccc2cccc(C=[OH+])c2c1: O, 872

O=Cc1cccc(Cc2ccccc2)c1:

- [OH+]=Cc1cccc(Cc2ccccc2)c1: O, 854